Deprotonation enthalpies, computed (gas phase, 298.15 K, ±0.4 kcal/mol)

CCC(C)S(C)=O:

ion formed: atom; deprotonation enthalpy (kcal/mol)
- [CH2-]S(=O)C(C)CC: C; 374.2
- CC[C-](C)S(C)=O: C; 379.0

CCC(C)[N+](=O)[O-]:

- CC[C-](C)[N+](=O)[O-]: C; 357.5

C#CC(C)CCC#N:

- C#CC(C)C[CH-]C#N: C; 369.8
- [C-]#CC(C)CCC#N: C; 370.0